Conformers, computed (gas phase, atoms numbered as in the SMILES, hydrogens last, from a machine-learned potential, ±0.1 kcal/mol)

O=C[C@H]1CCCC[C@H]1c1ccccc1:

| conformer | shape | ΔE (kcal/mol) |
| --- | --- | --- |
| 1 | O1-C2-C3-C4 4°; C7-C8-C9-C10 -157°; C2 on C3 axial; C9 on C8 equatorial | 0.00 |
| 2 | O1-C2-C3-C4 -107°; C7-C8-C9-C10 -142°; C2 on C3 axial; C9 on C8 equatorial | 0.72 |
| 3 | O1-C2-C3-C4 8°; C7-C8-C9-C10 -64°; C2 on C3 equatorial; C9 on C8 axial | 1.61 |
| 4 | O1-C2-C3-C4 133°; C7-C8-C9-C10 58°; C2 on C3 equatorial; C9 on C8 axial | 3.08 |
| 5 | O1-C2-C3-C4 -22°; C7-C8-C9-C10 28° | 5.21 |

O=C[C@H]1CCCC[C@@H]1c1ccccc1:

| conformer | shape | ΔE (kcal/mol) |
| --- | --- | --- |
| 1 | O1-C2-C3-C4 -6°; C7-C8-C9-C10 -63°; C2 on C3 equatorial; C9 on C8 equatorial | 0.00 |
| 2 | O1-C2-C3-C4 -134°; C7-C8-C9-C10 -2°; C2 on C3 axial; C9 on C8 axial | 2.49 |
| 3 | O1-C2-C3-C4 -131°; C7-C8-C9-C10 -63°; C2 on C3 axial; C9 on C8 axial | 3.51 |
| 4 | O1-C2-C3-C4 -114°; C7-C8-C9-C10 -46° | 4.88 |

O=C(O)[C@H](S)CC(F)(F)F:

| conformer | shape | ΔE (kcal/mol) |
| --- | --- | --- |
| 1 | O1-C2-O3-H11 -1°; O1-C2-C4-S5 81°; C2-C4-S5-H13 -59°; C2-C4-C6-C7 -76°; C4-C6-C7-F8 177° | 0.00 |
| 2 | O1-C2-O3-H11 -1°; O1-C2-C4-S5 95°; C2-C4-S5-H13 63°; C2-C4-C6-C7 -83°; C4-C6-C7-F8 175° | 1.06 |
| 3 | O1-C2-O3-H11 0°; O1-C2-C4-S5 -94°; C2-C4-S5-H13 61°; C2-C4-C6-C7 -74°; C4-C6-C7-F8 178° | 1.62 |
| 4 | O1-C2-O3-H11 0°; O1-C2-C4-S5 37°; C2-C4-S5-H13 -34°; C2-C4-C6-C7 -157°; C4-C6-C7-F8 179° | 2.82 |

Cc1ccc(S(=O)(=O)N[C@H]2CCCCS2)nc1:

| conformer | shape | ΔE (kcal/mol) |
| --- | --- | --- |
| 1 | C4-C5-S6-O7 -133°; C5-S6-N9-C10 70°; S6-N9-C10-C11 122°; N9 on C10 equatorial | 0.00 |
| 2 | C4-C5-S6-O7 -140°; C5-S6-N9-C10 64°; S6-N9-C10-C11 129°; N9 on C10 equatorial | 0.09 |
| 3 | C4-C5-S6-O7 -118°; C5-S6-N9-C10 -73°; S6-N9-C10-C11 93°; N9 on C10 equatorial | 0.24 |
| 4 | C4-C5-S6-O7 -117°; C5-S6-N9-C10 -71°; S6-N9-C10-C11 101°; N9 on C10 equatorial | 0.34 |
| 5 | C4-C5-S6-O7 -124°; C5-S6-N9-C10 89°; S6-N9-C10-C11 94°; N9 on C10 equatorial | 0.49 |

C=CCC(=O)C[C@H](O)C(=O)OC:

| conformer | shape | ΔE (kcal/mol) |
| --- | --- | --- |
| 1 | C1-C2-C3-C4 -119°; C2-C3-C4-O5 -103°; C3-C4-C6-C7 -154°; C4-C6-C7-O8 69°; C6-C7-O8-H21 -132°; hydrogen bond O8-H···O10 2.05 Å | 0.00 |
| 2 | C1-C2-C3-C4 -127°; C2-C3-C4-O5 0°; C3-C4-C6-C7 -119°; C4-C6-C7-O8 61°; C6-C7-O8-H21 -128°; hydrogen bond O8-H···O10 2.02 Å | 0.18 |
| 3 | C1-C2-C3-C4 -115°; C2-C3-C4-O5 -87°; C3-C4-C6-C7 -174°; C4-C6-C7-O8 63°; C6-C7-O8-H21 -73°; hydrogen bond O8-H···O5 2.26 Å | 0.83 |
| 4 | C1-C2-C3-C4 -8°; C2-C3-C4-O5 101°; C3-C4-C6-C7 177°; C4-C6-C7-O8 66°; C6-C7-O8-H21 -71°; hydrogen bond O8-H···O5 2.23 Å | 0.85 |

CC#C[C@@H]1C=C[C@H](N(C)C)C=C1:

| conformer | shape | ΔE (kcal/mol) |
| --- | --- | --- |
| 1 | C6-C7-N8-C9 70° | 0.00 |
| 2 | C6-C7-N8-C9 178° | 3.70 |